Reaction energies, computed (gas phase, 298.15 K, from a machine-learned potential, ±4 kJ/mol):

reaction                                                                                                  type                                                heat of reaction (kJ/mol)  Gibbs energy of reaction (kJ/mol)
COc1ccc(C(=O)C=CCO)cc1 + methylamine (CN) -> CN=C(C=CCO)c1ccc(OC)cc1 + water (O)                          imine formation with methylamine                    -0.1                       1.0
COc1ccc(C(=O)C=CCO)cc1 + nitric acid (O[N+](=O)[O-]) -> COc1ccc(C(=O)C=CCO)cc1[N+](=O)[O-] + water (O)    nitration of the aromatic ring with nitric acid     -99.1                      -93.3
COc1ccc(C(=O)C=CCO)cc1 + hydrogen cyanide (C#N) -> COc1ccc(C(O)(C#N)C=CCO)cc1                             addition of hydrogen cyanide to the carbonyl group  -19.6                      28.0
COc1ccc(C(=O)C=CCO)cc1 + nitric acid (O[N+](=O)[O-]) -> COc1ccc(C(=O)C=CCO)c([N+](=O)[O-])c1 + water (O)  nitration of the aromatic ring with nitric acid     -103.2                     -99.9